Proton affinities (calculated, isolated molecules, 298.15 K, from a machine-learned potential, ±0.03 eV)

FC(F)c1ccno1:

ion formed	atom	proton affinity (eV)
FC(F)c1cc[nH+]o1	N	8.517

CC(=O)NC(C=O)NC(=O)c1ccccc1:

ion formed	atom	proton affinity (eV)
CC(=[OH+])NC(C=O)NC(=O)c1ccccc1	O	9.643
CC(=O)NC(C=O)NC(=[OH+])c1ccccc1	O	9.156

CN(Cc1ccc([N+](=O)[O-])cc1)[N+](=O)[O-]:

ion formed	atom	proton affinity (eV)
C[NH+](Cc1ccc([N+](=O)[O-])cc1)[N+](=O)[O-]	N	8.369